Bond dissociation enthalpies, computed (isolated molecules, 298.15 K, some bonds left out, ±0.5 kcal/mol):

C=CC1COC(C(C)(C)C)C1

bond: radicals formed, bond dissociation enthalpy (kcal/mol)
C-C: C=CC1C[CH]OC1 + C[C](C)C, 83.0
C-H: C=C[C]1COC(C(C)(C)C)C1 + [H], 83.1
C-C: C=CC1COC([C](C)C)C1 + [CH3], 87.7
C-H: C=CC1CO[C](C(C)(C)C)C1 + [H], 93.0
C-H: C=CC1[CH]OC(C(C)(C)C)C1 + [H], 93.4
C-H: C=CC1[CH]C(C(C)(C)C)OC1 + [H], 98.2
C-C: [CH]=C + CC(C)(C)C1C[CH]CO1, 99.0
C-H: [CH2]C(C)(C)C1CC(C=C)CO1 + [H], 102.0
C-H: C=[C]C1COC(C(C)(C)C)C1 + [H], 108.3
C-H: [CH]=CC1COC(C(C)(C)C)C1 + [H], 111.7

CN(C)c1cc2ccc(CO)cc2o1

C-N: [CH3] + C[N]c1cc2ccc(CO)cc2o1, 62.2
C-O: [CH2]c1ccc2cc(N(C)C)oc2c1 + [OH], 80.3
C-H: CN(C)c1cc2ccc([CH]O)cc2o1 + [H], 82.8
C-H: [CH2]N(C)c1cc2ccc(CO)cc2o1 + [H], 92.0
C-C: CN(C)c1cc2cc[c]cc2o1 + [CH2]O, 99.6
O-H: CN(C)c1cc2ccc(C[O])cc2o1 + [H], 104.8
C-N: C[N]C + OCc1ccc2c[c]oc2c1, 106.3
C-H: CN(C)c1cc2[c]cc(CO)cc2o1 + [H], 113.2
C-H: CN(C)c1cc2c[c]c(CO)cc2o1 + [H], 113.6
C-H: CN(C)c1cc2ccc(CO)[c]c2o1 + [H], 114.8
C-H: CN(C)c1[c]c2ccc(CO)cc2o1 + [H], 120.6

COC(CO)OC

C-O: [CH3] + COC([O])CO, 81.9
C-C: CO[CH]OC + [CH2]O, 86.0
C-O: C[O] + CO[CH]CO, 88.4
C-H: COC([CH]O)OC + [H], 94.3
C-O: [CH2]C(OC)OC + [OH], 95.4
C-H: CO[C](CO)OC + [H], 96.1
C-H: [CH2]OC(CO)OC + [H], 96.5
O-H: COC(C[O])OC + [H], 107.0

CC(C)(C)c1c[nH]c2cc(N)ccc12

C-C: [CH3] + C[C](C)c1c[nH]c2cc(N)ccc12, 76.7
N-H: CC(C)(C)C1=C[N]c2cc(N)ccc21 + [H], 86.7
N-H: CC(C)(C)c1c[nH]c2cc([NH])ccc12 + [H], 87.3
C-H: [CH2]C(C)(C)c1c[nH]c2cc(N)ccc12 + [H], 102.7
C-N: CC(C)(C)c1c[nH]c2c[c]ccc12 + [NH2], 103.2
C-C: C[C](C)C + Nc1ccc2[c]c[nH]c2c1, 106.4
C-H: CC(C)(C)c1c[nH]c2cc(N)c[c]c12 + [H], 111.7
C-H: CC(C)(C)c1c[nH]c2cc(N)[c]cc12 + [H], 113.4
C-H: CC(C)(C)c1c[nH]c2[c]c(N)ccc12 + [H], 114.1
C-H: CC(C)(C)c1[c][nH]c2cc(N)ccc12 + [H], 118.7

C#Cc1cccnc1CC

C-C: C#Cc1cccnc1[CH2] + [CH3], 78.5
C-C: C#Cc1[c]nccc1 + [CH2]C, 100.4
C-H: C#Cc1cccnc1C[CH2] + [H], 102.1
C-H: C#Cc1cc[c]nc1CC + [H], 107.3
C-H: C#Cc1[c]ccnc1CC + [H], 113.1
C-H: C#Cc1c[c]cnc1CC + [H], 113.5
C-H: [C]#Cc1cccnc1CC + [H], 130.7
C-C: [C]#C + CCc1[c]cccn1, 139.9

C=CCCO[SiH2]Br

C-C: [CH2]C=C + [CH2]O[SiH2]Br, 74.0
C-H: C=C[CH]CO[SiH2]Br + [H], 86.8
Si-H: C=CCCO[SiH]Br + [H], 92.2
C-H: C=CC[CH]O[SiH2]Br + [H], 96.7
C-O: [CH2]CC=C + [O][SiH2]Br, 98.6
Br-Si: C=CCCO[SiH2] + [Br], 98.7
C-C: [CH]=C + [CH2]CO[SiH2]Br, 101.3
C-H: C=[C]CCO[SiH2]Br + [H], 108.2
C-H: [CH]=CCCO[SiH2]Br + [H], 111.0
O-Si: C=CCC[O] + [SiH2]Br, 116.4

CSCC=NCO

C-S: C[S] + [CH2]C=NCO, 62.9
C-N: CSCC=[N] + [CH2]O, 75.2
C-S: [CH3] + OCN=CC[S], 75.2
C-H: CSCC=N[CH]O + [H], 78.2
C-H: CS[CH]C=NCO + [H], 84.0
C-C: [CH2]SC + [CH]=NCO, 84.1
C-O: [CH2]N=CCSC + [OH], 84.9
C-H: [CH2]SCC=NCO + [H], 94.5
C-H: CSC[C]=NCO + [H], 98.7
O-H: CSCC=NC[O] + [H], 104.5

C=CCCC(O)=C[N+](=O)[O-]

C-C: [CH2]C=C + [CH2]C(O)=C[N+](=O)[O-], 65.3
C-N: [CH]=C(O)CCC=C + O=[N+][O-], 81.7
C-H: C=C[CH]CC(O)=C[N+](=O)[O-] + [H], 86.0
C-H: C=CC[CH]C(O)=C[N+](=O)[O-] + [H], 90.7
O-H: C=CCCC([O])=C[N+](=O)[O-] + [H], 97.6
C-C: [CH]=C + [CH2]CC(O)=C[N+](=O)[O-], 101.4
C-C: [CH2]CC=C + O=[N+]([O-])C=[C]O, 106.5
C-H: C=[C]CCC(O)=C[N+](=O)[O-] + [H], 108.2
C-H: [CH]=CCCC(O)=C[N+](=O)[O-] + [H], 111.6
C-O: C=CCC[C]=C[N+](=O)[O-] + [OH], 118.0
C-H: C=CCCC(O)=[C][N+](=O)[O-] + [H], 120.4